Computed vibrations (isolated molecules, harmonic)

**CC(=O)[C@H]1C[C@H]2[C@H](C(F)(F)F)CCN[C@@]23CCN[C@H]13, C13H19F3N2O**

Harmonic vibrations (cm^-1): 35, 51, 65, 87, 92, 135, 145, 158, 180, 198, 216, 254, 264, 285, 309, 335, 378, 411, 442, 487, 495, 506, 554, 561, 570, 589, 607, 625, 654, 702, 710, 768, 803, 807, 850, 867, 879, 893, 912, 931, 943, 956, 964, 1002, 1008, 1023, 1038, 1058, 1067, 1073, 1096, 1121, 1134, 1156, 1168, 1184, 1196, 1201, 1210, 1218, 1236, 1244, 1260, 1267, 1278, 1288, 1299, 1305, 1313, 1341, 1344, 1366, 1374, 1377, 1397, 1402, 1427, 1433, 1471, 1477, 1482, 1486, 1494, 1498, 1502, 1515, 1522, 1529, 1768, 2977, 3037, 3041, 3046, 3052, 3058, 3067, 3071, 3073, 3075, 3097, 3108, 3110, 3120, 3127, 3132, 3162, 3476, 3513
Zero-point energy: 201.1 kcal/mol
Entropy at 298.15 K (vibrations below 60 cm^-1 counted as 60): 548.3 J/(mol K)
Rotational constants (GHz): 0.579, 0.279, 0.216

**CC(=O)[C@H]1C[C@@H]2[C@H](C(F)(F)F)CCN[C@@]23CCN[C@@H]13, C13H19F3N2O**

Harmonic vibrations (cm^-1): 29, 57, 63, 78, 96, 122, 137, 156, 180, 206, 226, 254, 272, 285, 306, 319, 394, 409, 423, 442, 516, 523, 532, 570, 574, 592, 623, 648, 668, 705, 743, 767, 775, 829, 842, 850, 879, 915, 926, 955, 961, 965, 974, 997, 1002, 1031, 1043, 1056, 1069, 1073, 1104, 1135, 1148, 1165, 1167, 1176, 1181, 1198, 1202, 1216, 1229, 1238, 1253, 1274, 1301, 1305, 1313, 1326, 1333, 1340, 1349, 1354, 1364, 1372, 1380, 1392, 1400, 1405, 1430, 1470, 1480, 1486, 1486, 1491, 1495, 1498, 1512, 1515, 1765, 2946, 3027, 3030, 3042, 3042, 3045, 3049, 3062, 3078, 3088, 3089, 3091, 3115, 3115, 3121, 3138, 3162, 3488, 3515
Zero-point energy: 200.9 kcal/mol
Entropy at 298.15 K (vibrations below 60 cm^-1 counted as 60): 548.9 J/(mol K)
Rotational constants (GHz): 0.565, 0.300, 0.243

**CC(=O)[C@H]1C[C@@H]2[C@@H](C(F)(F)F)CCN[C@]23CCN[C@@H]13, C13H19F3N2O**

Harmonic vibrations (cm^-1): 47, 56, 61, 91, 109, 136, 158, 172, 184, 196, 230, 253, 283, 306, 317, 344, 386, 405, 451, 470, 480, 507, 551, 556, 576, 597, 627, 635, 664, 712, 735, 766, 789, 804, 814, 851, 877, 894, 896, 924, 940, 952, 970, 997, 1006, 1026, 1038, 1046, 1058, 1066, 1096, 1109, 1151, 1160, 1171, 1177, 1190, 1196, 1210, 1216, 1229, 1242, 1255, 1269, 1273, 1295, 1306, 1311, 1321, 1334, 1345, 1355, 1366, 1380, 1386, 1400, 1428, 1435, 1473, 1479, 1483, 1490, 1491, 1498, 1502, 1513, 1521, 1531, 1767, 2991, 3040, 3047, 3052, 3055, 3057, 3063, 3069, 3070, 3081, 3097, 3105, 3117, 3118, 3125, 3142, 3157, 3490, 3510
Zero-point energy: 201.2 kcal/mol
Entropy at 298.15 K (vibrations below 60 cm^-1 counted as 60): 542.4 J/(mol K)
Rotational constants (GHz): 0.597, 0.309, 0.257